**Reaction thermochemistry, calculated (isolated molecules, 298.15 K, ±3 kJ/mol)**

| reaction | type | heat of reaction (kJ/mol) |
| --- | --- | --- |
| COc1cc(NC(C)=O)n[nH]1 + methane, C → ethane, CC + COc1cc(NC=O)n[nH]1 | exchange of groups with methane | 36.7 |
| COc1cc(NC(C)=O)n[nH]1 + nitric acid, O[N+](=O)[O-] → COc1[nH]nc(NC(C)=O)c1[N+](=O)[O-] + water, O | nitration of the aromatic ring with nitric acid | -97.6 |
| COc1cc(NC(C)=O)n[nH]1 + chlorine, ClCl → COc1[nH]nc(NC(C)=O)c1Cl + hydrogen chloride, Cl | chlorination of the aromatic ring | -86.2 |
| COc1cc(NC(C)=O)n[nH]1 + water, O → acetic acid, CC(=O)O + COc1cc(N)n[nH]1 | hydrolysis of the C(=O)-N bond | 15.6 |
| COc1cc(NC(C)=O)n[nH]1 + chlorine, ClCl → CC(=O)Nc1cc(OCCl)[nH]n1 + hydrogen chloride, Cl | chlorination of a saturated carbon | -119.7 |
| COc1cc(NC(C)=O)n[nH]1 + chlorine, ClCl → COc1cc(NC(=O)CCl)n[nH]1 + hydrogen chloride, Cl | chlorination of a saturated carbon | -111.3 |
| COC(=O)C(C)(C)CBr + water, O → CC(C)(CBr)C(=O)O + methanol, CO | hydrolysis of the C(=O)-O bond | 22.3 |
| COC(=O)C(C)(C)CBr + chlorine, ClCl → COC(=O)C(C)(C)C(Cl)Br + hydrogen chloride, Cl | chlorination of a saturated carbon | -107.6 |
| COC(=O)C(C)(C)CBr + ammonia, N → COC(=O)C(C)(C)CN + hydrogen bromide, Br | exchange of bromine for amino | 18.5 |
| COC(=O)C(C)(C)CBr + methane, C → CC(C)CBr + methyl acetate, COC(C)=O | exchange of groups with methane | 13.4 |
| COC(=O)C(C)(C)CBr + chlorine, ClCl → COC(=O)C(C)(CCl)CBr + hydrogen chloride, Cl | chlorination of a saturated carbon | -117.7 |
| COC(=O)C(C)(C)CBr + hydrogen chloride, Cl → COC(=O)C(C)(C)CCl + hydrogen bromide, Br | exchange of bromine for chlorine | 9.2 |
| CS(=O)(=O)c1ccc(C(F)(F)F)cn1 + chlorine, ClCl → CS(=O)(=O)c1ccc(C(F)(F)F)c(Cl)n1 + hydrogen chloride, Cl | chlorination of the aromatic ring | -113.1 |
| CS(=O)(=O)c1ccc(C(F)(F)F)cn1 + chlorine, ClCl → CS(=O)(=O)c1cc(Cl)c(C(F)(F)F)cn1 + hydrogen chloride, Cl | chlorination of the aromatic ring | -106.9 |
| CS(=O)(=O)c1ccc(C(F)(F)F)cn1 + nitric acid, O[N+](=O)[O-] → CS(=O)(=O)c1ccc(C(F)(F)F)c([N+](=O)[O-])n1 + water, O | nitration of the aromatic ring with nitric acid | -84.8 |
| CS(=O)(=O)c1ccc(C(F)(F)F)cn1 + methane, C → Cc1ccc(S(C)(=O)=O)nc1 + fluoroform, FC(F)F | exchange of groups with methane | 7.8 |
| CS(=O)(=O)c1ccc(C(F)(F)F)cn1 + chlorine, ClCl → O=S(=O)(CCl)c1ccc(C(F)(F)F)cn1 + hydrogen chloride, Cl | chlorination of a saturated carbon | -96.1 |
| CS(=O)(=O)c1ccc(C(F)(F)F)cn1 + nitric acid, O[N+](=O)[O-] → CS(=O)(=O)c1ncc(C(F)(F)F)cc1[N+](=O)[O-] + water, O | nitration of the aromatic ring with nitric acid | -71.2 |
| N#CC1NCCCS1 + hydrogen peroxide, OO → N#CC1NCCCS1=O + water, O | oxidation of the sulfur atom with hydrogen peroxide | -216.5 |
| N#CC1NCCCS1 + water, O → NC(=O)C1NCCCS1 | addition of water to the C≡N bond | -90.1 |
| N#CC1NCCCS1 + chlorine, ClCl → N#CC1(Cl)NCCCS1 + hydrogen chloride, Cl | chlorination of a saturated carbon | -105.1 |
| N#CC1NCCCS1 + methane, C → hydrogen cyanide, C#N + CC1NCCCS1 | exchange of groups with methane | 10.7 |
| N#CC1NCCCS1 + chlorine, ClCl → N#CC1NCC(Cl)CS1 + hydrogen chloride, Cl | chlorination of a saturated carbon | -132.0 |
| N#CCNc1cccc(-c2ccccc2)c1 + nitric acid, O[N+](=O)[O-] → N#CCNc1cccc(-c2cccc([N+](=O)[O-])c2)c1 + water, O | nitration of the aromatic ring with nitric acid | -128.6 |
| N#CCNc1cccc(-c2ccccc2)c1 + chlorine, ClCl → N#CCNc1ccc(Cl)c(-c2ccccc2)c1 + hydrogen chloride, Cl | chlorination of the aromatic ring | -114.0 |
| N#CCNc1cccc(-c2ccccc2)c1 + water, O → NC(=O)CNc1cccc(-c2ccccc2)c1 | addition of water to the C≡N bond | -91.4 |
| N#CCNc1cccc(-c2ccccc2)c1 + chlorine, ClCl → N#CC(Cl)Nc1cccc(-c2ccccc2)c1 + hydrogen chloride, Cl | chlorination of a saturated carbon | -112.6 |
| N#CCNc1cccc(-c2ccccc2)c1 + nitric acid, O[N+](=O)[O-] → N#CCNc1ccc([N+](=O)[O-])c(-c2ccccc2)c1 + water, O | nitration of the aromatic ring with nitric acid | -110.7 |
| N#CCNc1cccc(-c2ccccc2)c1 + chlorine, ClCl → N#CCNc1cccc(-c2ccccc2)c1Cl + hydrogen chloride, Cl | chlorination of the aromatic ring | -114.6 |
| N#CCNc1cccc(-c2ccccc2)c1 + methane, C → hydrogen cyanide, C#N + CCNc1cccc(-c2ccccc2)c1 | exchange of groups with methane | 26.1 |
| N#CCNc1cccc(-c2ccccc2)c1 + methane, C → acetonitrile, CC#N + CNc1cccc(-c2ccccc2)c1 | exchange of groups with methane | 0.1 |
| C[N+](C)([O-])CCc1ccc(Cl)cc1 + nitric acid, O[N+](=O)[O-] → C[N+](C)([O-])CCc1ccc(Cl)cc1[N+](=O)[O-] + water, O | nitration of the aromatic ring with nitric acid | -118.1 |
| C[N+](C)([O-])CCc1ccc(Cl)cc1 + chlorine, ClCl → C[N+](C)([O-])CCc1ccc(Cl)c(Cl)c1 + hydrogen chloride, Cl | chlorination of the aromatic ring | -114.2 |
| C[N+](C)([O-])CCc1ccc(Cl)cc1 + nitric acid, O[N+](=O)[O-] → C[N+](C)([O-])CCc1ccc(Cl)c([N+](=O)[O-])c1 + water, O | nitration of the aromatic ring with nitric acid | -99.1 |
| C[N+](C)([O-])CCc1ccc(Cl)cc1 + chlorine, ClCl → C[N+](C)([O-])CCc1ccc(Cl)cc1Cl + hydrogen chloride, Cl | chlorination of the aromatic ring | -124.3 |
| C[N+](C)([O-])CCc1ccc(Cl)cc1 + chlorine, ClCl → C[N+](C)([O-])C(Cl)Cc1ccc(Cl)cc1 + hydrogen chloride, Cl | chlorination of a saturated carbon | -128.5 |
| C[N+](C)([O-])CCc1ccc(Cl)cc1 + methane, C → CC[N+](C)(C)[O-] + Cc1ccc(Cl)cc1 | exchange of groups with methane | 11.7 |
| C[N+](C)([O-])CCc1ccc(Cl)cc1 + methane, C → CCc1ccc(Cl)cc1 + C[N+](C)(C)[O-] | exchange of groups with methane | 18.7 |
| C[N+](C)([O-])CCc1ccc(Cl)cc1 + chlorine, ClCl → C[N+]([O-])(CCl)CCc1ccc(Cl)cc1 + hydrogen chloride, Cl | chlorination of a saturated carbon | -123.1 |
| CC(=O)Nc1ccncc1F + water, O → acetic acid, CC(=O)O + Nc1ccncc1F | hydrolysis of the C(=O)-N bond | 1.3 |
| CC(=O)Nc1ccncc1F + chlorine, ClCl → CC(=O)Nc1cc(Cl)ncc1F + hydrogen chloride, Cl | chlorination of the aromatic ring | -124.5 |
| CC(=O)Nc1ccncc1F + chlorine, ClCl → O=C(CCl)Nc1ccncc1F + hydrogen chloride, Cl | chlorination of a saturated carbon | -108.9 |
| CC(=O)Nc1ccncc1F + methane, C → ethane, CC + O=CNc1ccncc1F | exchange of groups with methane | 38.5 |
| CC(=O)Nc1ccncc1F + chlorine, ClCl → CC(=O)Nc1ccnc(Cl)c1F + hydrogen chloride, Cl | chlorination of the aromatic ring | -120.1 |
| CC(=O)Nc1ccncc1F + nitric acid, O[N+](=O)[O-] → CC(=O)Nc1cc([N+](=O)[O-])ncc1F + water, O | nitration of the aromatic ring with nitric acid | -114.7 |
| OCC1CCN(Cl)C1 → C=C1CCN(Cl)C1 + water, O | loss of water | 37.5 |
| OCC1CCN(Cl)C1 + chlorine, ClCl → OCC1(Cl)CCN(Cl)C1 + hydrogen chloride, Cl | chlorination of a saturated carbon | -130.6 |
| OCC1CCN(Cl)C1 + methane, C → CC1CCN(Cl)C1 + methanol, CO | exchange of groups with methane | 30.3 |
| OCC1CCN(Cl)C1 → O=CC1CCN(Cl)C1 + hydrogen, [H][H] | loss of hydrogen from the alcohol | 80.7 |
| OCC1CCN(Cl)C1 + chlorine, ClCl → OCC1CN(Cl)CC1Cl + hydrogen chloride, Cl | chlorination of a saturated carbon | -121.4 |